**Computed vibrations (isolated molecules, harmonic)**

CC(=O)N[C@@H]1CCC[C@]2(O)COC[C@@H](C=O)[C@H]12, C12H19NO4

Harmonic vibrations (cm^-1): 48, 67, 78, 98, 105, 129, 147, 173, 209, 226, 250, 273, 289, 301, 313, 318, 357, 378, 392, 416, 438, 455, 488, 522, 545, 595, 614, 654, 670, 692, 778, 853, 882, 901, 924, 929, 953, 968, 990, 998, 1005, 1016, 1031, 1059, 1064, 1093, 1108, 1114, 1143, 1156, 1178, 1185, 1201, 1207, 1241, 1256, 1268, 1280, 1304, 1315, 1333, 1345, 1346, 1372, 1374, 1382, 1391, 1398, 1404, 1411, 1418, 1421, 1438, 1477, 1488, 1495, 1497, 1498, 1507, 1510, 1529, 1749, 1765, 2919, 2976, 3015, 3015, 3024, 3048, 3049, 3051, 3062, 3066, 3076, 3091, 3104, 3108, 3112, 3126, 3162, 3641, 3807
Zero-point energy: 193.9 kcal/mol
Entropy at 298.15 K (vibrations below 60 cm^-1 counted as 60): 533.1 J/(mol K)
Rotational constants (GHz): 0.696, 0.417, 0.331

CC(=O)N[C@@H]1CCC[C@@H]2C[C@@H](CCc3cocc3CN)[C@H]21, C17H26N2O2

Harmonic vibrations (cm^-1): 23, 33, 39, 58, 64, 85, 94, 105, 116, 141, 152, 164, 192, 217, 238, 250, 274, 286, 305, 318, 357, 396, 417, 422, 447, 459, 472, 489, 537, 551, 612, 622, 635, 645, 666, 689, 745, 758, 792, 798, 813, 857, 869, 873, 892, 896, 906, 940, 960, 967, 995, 1002, 1012, 1013, 1034, 1056, 1060, 1061, 1069, 1079, 1086, 1105, 1136, 1142, 1156, 1164, 1168, 1181, 1192, 1200, 1209, 1232, 1238, 1250, 1259, 1261, 1272, 1287, 1295, 1308, 1314, 1320, 1326, 1338, 1340, 1353, 1374, 1375, 1382, 1403, 1407, 1418, 1425, 1432, 1442, 1478, 1487, 1488, 1492, 1494, 1496, 1501, 1503, 1518, 1559, 1592, 1653, 1673, 1727, 2958, 2974, 3008, 3012, 3017, 3022, 3027, 3030, 3048, 3052, 3056, 3067, 3069, 3077, 3078, 3083, 3091, 3094, 3115, 3135, 3145, 3276, 3281, 3475, 3564, 3639
Zero-point energy: 260.0 kcal/mol
Entropy at 298.15 K (vibrations below 60 cm^-1 counted as 60): 625.7 J/(mol K)
Rotational constants (GHz): 0.435, 0.207, 0.156

CC(=O)N[C@@H]1CCC[C@@H]2C[C@H](CCc3cocc3CN)[C@@H]21, C17H26N2O2

Harmonic vibrations (cm^-1): 19, 38, 51, 60, 73, 81, 108, 111, 127, 142, 166, 192, 210, 214, 253, 270, 280, 298, 336, 340, 351, 384, 407, 425, 468, 492, 497, 510, 544, 601, 616, 617, 650, 664, 681, 715, 725, 765, 785, 803, 820, 822, 843, 894, 896, 902, 914, 916, 936, 946, 974, 1001, 1012, 1018, 1032, 1040, 1058, 1060, 1068, 1075, 1081, 1100, 1121, 1135, 1163, 1168, 1175, 1185, 1195, 1199, 1215, 1227, 1232, 1247, 1255, 1271, 1275, 1297, 1302, 1304, 1333, 1337, 1346, 1350, 1363, 1370, 1371, 1376, 1383, 1393, 1400, 1407, 1414, 1424, 1450, 1477, 1481, 1486, 1490, 1494, 1495, 1502, 1503, 1508, 1513, 1587, 1652, 1680, 1727, 2966, 3011, 3016, 3030, 3037, 3041, 3043, 3047, 3048, 3052, 3059, 3060, 3069, 3075, 3082, 3085, 3095, 3102, 3113, 3134, 3168, 3267, 3302, 3478, 3570, 3579
Zero-point energy: 260.6 kcal/mol
Entropy at 298.15 K (vibrations below 60 cm^-1 counted as 60): 615.1 J/(mol K)
Rotational constants (GHz): 0.398, 0.255, 0.182

CC(=O)N[C@@H]1CCC[C@@H]2C[C@@]2(CCCc2ncco2)C1, C16H24N2O2

Harmonic vibrations (cm^-1): 25, 26, 35, 40, 57, 61, 85, 103, 140, 173, 193, 208, 227, 263, 273, 296, 333, 362, 365, 405, 420, 430, 440, 469, 472, 504, 565, 612, 620, 622, 659, 680, 684, 741, 759, 768, 796, 826, 850, 872, 882, 894, 903, 914, 932, 937, 948, 958, 976, 999, 1017, 1019, 1030, 1041, 1055, 1058, 1073, 1089, 1099, 1104, 1109, 1127, 1154, 1164, 1170, 1192, 1214, 1221, 1236, 1244, 1259, 1270, 1282, 1306, 1312, 1323, 1337, 1350, 1358, 1366, 1382, 1385, 1394, 1397, 1404, 1412, 1428, 1457, 1478, 1481, 1486, 1488, 1493, 1494, 1502, 1508, 1510, 1515, 1543, 1568, 1622, 1738, 3031, 3033, 3036, 3041, 3044, 3049, 3055, 3056, 3063, 3071, 3082, 3084, 3087, 3096, 3099, 3106, 3124, 3139, 3140, 3146, 3214, 3272, 3307, 3657
Zero-point energy: 241.7 kcal/mol
Entropy at 298.15 K (vibrations below 60 cm^-1 counted as 60): 598.1 J/(mol K)
Rotational constants (GHz): 0.548, 0.219, 0.180